**Computed conformers (isolated molecules, atoms numbered as in the SMILES, hydrogens last, from a machine-learned potential, ±0.4 kJ/mol)**

CCO[C@@H]1CC[C@H]2CCNC[C@]21N(C)C:

conformer: shape, energy above the lowest (kJ/mol)
1: C1-C2-O3-C4 179°; C2-O3-C4-C5 -83°; C11-C12-N13-C14 77°; C6 on C7 axial; N13 on C12 axial; C4 on C12 equatorial, 0.00
2: C1-C2-O3-C4 179°; C2-O3-C4-C5 -83°; C11-C12-N13-C14 76°; C6 on C7 axial; N13 on C12 axial; C4 on C12 equatorial, 15.71
3: C1-C2-O3-C4 -176°; C2-O3-C4-C5 -73°; C11-C12-N13-C14 45°, 19.01
4: C1-C2-O3-C4 -179°; C2-O3-C4-C5 -82°; C11-C12-N13-C14 -73°; C6 on C7 axial; N13 on C12 axial; C4 on C12 equatorial, 23.23
5: C1-C2-O3-C4 -179°; C2-O3-C4-C5 -83°; C11-C12-N13-C14 -157°, 25.84

CCO[C@@H]1CC[C@@H]2CCS[C@H]3CNCN[C@]23OC1:

1: C1-C2-O3-C4 -176°; C2-O3-C4-C5 -150°, 0.00
2: C1-C2-O3-C4 84°; C2-O3-C4-C5 -150°, 3.25
3: C1-C2-O3-C4 179°; C2-O3-C4-C5 -84°, 5.88

CCO[C@@H]1CC[C@H]2CCS[C@@H]3CNCN[C@@]23OC1:

1: C1-C2-O3-C4 171°; C2-O3-C4-C5 -176°, 0.00
2: C1-C2-O3-C4 -175°; C2-O3-C4-C5 -151°, 2.37
3: C1-C2-O3-C4 -176°; C2-O3-C4-C5 -68°, 3.87
4: C1-C2-O3-C4 177°; C2-O3-C4-C5 -88°, 5.29
5: C1-C2-O3-C4 82°; C2-O3-C4-C5 -150°, 5.45

CCO[C@@H]1CC[C@@H]2CN[C@@H](C(C)=O)[C@@]2(/C(Cl)=N/O)O1:

1: C1-C2-O3-C4 -176°; C2-O3-C4-C5 -157°; N9-C10-C11-C12 -152°; C10-C14-C15-Cl16 69°; C15-N17-O18-H38 178°; O3 on C4 axial; C8 on C7 equatorial; C10 on C14 equatorial; C15 on C14 axial, 0.00
2: C1-C2-O3-C4 -176°; C2-O3-C4-C5 -157°; N9-C10-C11-C12 42°; C10-C14-C15-Cl16 69°; C15-N17-O18-H38 179°; O3 on C4 axial; C8 on C7 equatorial; C10 on C14 equatorial; C15 on C14 axial, 7.38
3: C1-C2-O3-C4 177°; C2-O3-C4-C5 -172°; N9-C10-C11-C12 -158°; C10-C14-C15-Cl16 74°; C15-N17-O18-H38 -179°; hydrogen bond N9-H···O13 2.17 Å, 9.11
4: C1-C2-O3-C4 70°; C2-O3-C4-C5 -176°; N9-C10-C11-C12 -157°; C10-C14-C15-Cl16 74°; C15-N17-O18-H38 -179°; hydrogen bond N9-H···O13 2.18 Å, 14.45
5: C1-C2-O3-C4 82°; C2-O3-C4-C5 -170°; N9-C10-C11-C12 -158°; C10-C14-C15-Cl16 74°; C15-N17-O18-H38 -180°; hydrogen bond N9-H···O13 2.17 Å, 14.56

CCO[C@@H]1CC[C@@H]2CN[C@@H](C(C)=O)[C@@]2(/C(Cl)=N\O)O1:

1: C1-C2-O3-C4 -174°; C2-O3-C4-C5 -163°; N9-C10-C11-C12 -153°; C10-C14-C15-Cl16 -112°; C15-N17-O18-H38 -177°; O3 on C4 axial; C8 on C7 equatorial; C10 on C14 equatorial; C15 on C14 axial, 0.00
2: C1-C2-O3-C4 89°; C2-O3-C4-C5 -157°; N9-C10-C11-C12 -157°; C10-C14-C15-Cl16 67°; C15-N17-O18-H38 180°; O3 on C4 axial; C8 on C7 equatorial; C10 on C14 equatorial; C15 on C14 axial; hydrogen bond N9-H···O13 2.16 Å, 7.52
3: C1-C2-O3-C4 -172°; C2-O3-C4-C5 -155°; N9-C10-C11-C12 -152°; C10-C14-C15-Cl16 70°; C15-N17-O18-H38 -178°; O3 on C4 axial; C8 on C7 equatorial; C10 on C14 equatorial; C15 on C14 axial, 10.13
4: C1-C2-O3-C4 176°; C2-O3-C4-C5 -174°; N9-C10-C11-C12 -158°; C10-C14-C15-Cl16 -109°; C15-N17-O18-H38 -179°; hydrogen bond N9-H···O13 2.22 Å, 13.42

CCO[C@@H]1CC[C@@H]2CN[C@@H](C(C)=O)[C@]2(/C(Cl)=N/O)O1:

1: C1-C2-O3-C4 175°; C2-O3-C4-C5 -170°; N9-C10-C11-C12 -157°; C10-C14-C15-Cl16 -88°; C15-N17-O18-H38 179°, 0.00
2: C1-C2-O3-C4 -97°; C2-O3-C4-C5 -170°; N9-C10-C11-C12 -137°; C10-C14-C15-Cl16 -77°; C15-N17-O18-H38 177°; O3 on C4 equatorial; C8 on C7 axial; C10 on C14 equatorial; C15 on C14 axial; hydrogen bond N9-H···O13 2.21 Å, 1.25
3: C1-C2-O3-C4 79°; C2-O3-C4-C5 -171°; N9-C10-C11-C12 35°; C10-C14-C15-Cl16 -77°; C15-N17-O18-H38 179°; O3 on C4 equatorial; C8 on C7 axial; C10 on C14 equatorial; C15 on C14 axial, 3.71
4: C1-C2-O3-C4 -179°; C2-O3-C4-C5 -169°; N9-C10-C11-C12 179°; C10-C14-C15-Cl16 -171°; C15-N17-O18-H38 178°, 11.54
5: C1-C2-O3-C4 166°; C2-O3-C4-C5 56°; N9-C10-C11-C12 39°; C10-C14-C15-Cl16 -75°; C15-N17-O18-H38 180°; O3 on C4 equatorial; C8 on C7 axial; C10 on C14 equatorial; C15 on C14 axial, 14.66